# Vibrations, computed (gas phase, harmonic)

## O=C(F)[C@]1(CCl)SCC[C@H](OC(F)(F)F)S1, C7H7ClF4O2S2

Vibrational wavenumbers, cm⁻¹: 24, 30, 55, 64, 92, 107, 131, 160, 173, 214, 222, 249, 289, 318, 327, 359, 395, 434, 445, 483, 538, 563, 628, 638, 662, 676, 686, 707, 742, 776, 832, 863, 891, 912, 947, 988, 1016, 1056, 1092, 1111, 1188, 1192, 1203, 1220, 1266, 1272, 1310, 1316, 1323, 1336, 1385, 1400, 1467, 1470, 1476, 1880, 3049, 3078, 3086, 3100, 3110, 3141, 3172
Zero-point energy: 385 kJ/mol
Entropy at 298.15 K (vibrations below 60 cm^-1 counted as 60): 536.5 J/(mol K)
Rotational constants (GHz): 0.764, 0.248, 0.229

## O=C(F)[C@]1(CCl)SCC[C@@H](OC(F)(F)F)S1, C7H7ClF4O2S2

Vibrational wavenumbers, cm⁻¹: 23, 41, 50, 75, 91, 111, 122, 159, 175, 215, 226, 238, 269, 290, 329, 345, 406, 437, 462, 476, 534, 572, 614, 634, 660, 669, 695, 710, 760, 790, 837, 862, 884, 896, 961, 974, 1003, 1063, 1102, 1116, 1169, 1176, 1198, 1213, 1267, 1273, 1288, 1308, 1319, 1326, 1386, 1403, 1476, 1477, 1483, 1880, 3064, 3072, 3103, 3118, 3130, 3133, 3172
Zero-point energy: 385 kJ/mol
Entropy at 298.15 K (vibrations below 60 cm^-1 counted as 60): 537.9 J/(mol K)
Rotational constants (GHz): 0.683, 0.233, 0.211

## O=C(F)[C@H]1CCCNC1, C6H10FNO

Vibrational wavenumbers, cm⁻¹: 51, 120, 171, 268, 288, 383, 390, 444, 514, 568, 673, 743, 794, 815, 843, 889, 901, 935, 962, 1033, 1060, 1085, 1127, 1148, 1162, 1204, 1228, 1281, 1308, 1353, 1358, 1381, 1386, 1403, 1411, 1483, 1490, 1493, 1506, 1509, 1878, 3018, 3026, 3034, 3039, 3056, 3082, 3095, 3102, 3105, 3529
Zero-point energy: 425 kJ/mol
Entropy at 298.15 K (vibrations below 60 cm^-1 counted as 60): 371.2 J/(mol K)
Rotational constants (GHz): 2.666, 1.354, 1.162